**Reaction thermochemistry (calculated, isolated molecules, 298.15 K, from a machine-learned potential, ±0.7 kcal/mol)**

reaction	type	heat of reaction (kcal/mol)	ΔG (kcal/mol)	log10 K
COC(=O)c1csc(C2CC2)n1 + ClCl → COC(=O)c1nc(C2CC2)sc1Cl + Cl	chlorination of the aromatic ring	-22.0	-21.4	15.7
COC(=O)c1csc(C2CC2)n1 + ClCl → COC(=O)c1csc(C2CC2Cl)n1 + Cl	chlorination of a saturated carbon	-27.8	-27.1	19.9
COC(=O)c1csc(C2CC2)n1 + O[N+](=O)[O-] → COC(=O)c1nc(C2CC2)sc1[N+](=O)[O-] + O	nitration of the aromatic ring with nitric acid	-19.1	-17.7	13.0
COC(=O)c1csc(C2CC2)n1 + [H][H] → COC(=O)c1csc(C(C)C)n1	opening of the three-membered ring with hydrogen	-36.3	-28.3	20.8
COC(=O)c1csc(C2CC2)n1 + C → COC=O + Cc1csc(C2CC2)n1	exchange of groups with methane	6.4	4.0	-2.9
COC(=O)c1csc(C2CC2)n1 + [H][H] → CCCc1nc(C(=O)OC)cs1	opening of the three-membered ring with hydrogen	-34.9	-27.0	19.8
COC(=O)c1csc(C2CC2)n1 + O → CO + O=C(O)c1csc(C2CC2)n1	hydrolysis of the C(=O)-O bond	3.6	2.7	-2.0
COC(=O)c1csc(C2CC2)n1 + ClCl → O=C(OCCl)c1csc(C2CC2)n1 + Cl	chlorination of a saturated carbon	-26.6	-26.0	19.1
COC(=O)c1csc(C=O)n1 + [H][H] → COC(=O)c1csc(CO)n1	hydrogenation of the C=O bond	-17.2	-8.8	6.4
COC(=O)c1csc(C=O)n1 + C#N → COC(=O)c1csc(C(O)C#N)n1	addition of hydrogen cyanide to the carbonyl group	-9.6	1.5	-1.1
COC(=O)c1csc(C=O)n1 + ClCl → O=Cc1nc(C(=O)OCCl)cs1 + Cl	chlorination of a saturated carbon	-27.6	-26.7	19.6
COC(=O)c1csc(C=O)n1 + C → C=O + COC(=O)c1csc(C)n1	exchange of groups with methane	9.0	7.1	-5.2
COC(=O)c1csc(C=O)n1 + C → COC=O + Cc1csc(C=O)n1	exchange of groups with methane	5.3	3.0	-2.2
COC(=O)c1csc(C=O)n1 + ClCl → COC(=O)c1nc(C=O)sc1Cl + Cl	chlorination of the aromatic ring	-21.9	-21.3	15.6
COC(=O)c1csc(C=O)n1 + CO → COC(=O)c1csc(C(O)OC)n1	addition of methanol to the carbonyl group	-10.6	2.3	-1.7
COC(=O)c1csc(C=O)n1 + OO → COC(=O)c1csc(C(=O)O)n1 + O	oxidation of the C(=O)-H group with hydrogen peroxide	-86.2	-84.6	62.0
COC(=O)c1csc(CN)n1 + ClCl → COC(=O)c1csc(C(N)Cl)n1 + Cl	chlorination of a saturated carbon	-32.6	-31.5	23.1
COC(=O)c1csc(CN)n1 + C → CN + COC(=O)c1csc(C)n1	exchange of groups with methane	4.0	1.8	-1.3
COC(=O)c1csc(CN)n1 + ClCl → NCc1nc(C(=O)OCCl)cs1 + Cl	chlorination of a saturated carbon	-28.0	-27.1	19.9
COC(=O)c1csc(CN)n1 + C → COC=O + Cc1csc(CN)n1	exchange of groups with methane	6.3	4.0	-2.9
COC(=O)c1csc(CN)n1 + O[N+](=O)[O-] → COC(=O)c1nc(CN)sc1[N+](=O)[O-] + O	nitration of the aromatic ring with nitric acid	-18.3	-17.0	12.4
COC(=O)c1csc(CN)n1 + O → CO + NCc1nc(C(=O)O)cs1	hydrolysis of the C(=O)-O bond	2.7	2.0	-1.5
COC(=O)c1csc(CN)n1 + ClCl → COC(=O)c1nc(CN)sc1Cl + Cl	chlorination of the aromatic ring	-22.1	-21.5	15.8
COC(=O)c1csc(Cl)n1 + ClCl → COC(=O)c1nc(Cl)sc1Cl + Cl	chlorination of the aromatic ring	-21.7	-21.2	15.5
COC(=O)c1csc(Cl)n1 + ClCl → O=C(OCCl)c1csc(Cl)n1 + Cl	chlorination of a saturated carbon	-27.7	-26.8	19.7
COC(=O)c1csc(Cl)n1 + O → CO + O=C(O)c1csc(Cl)n1	hydrolysis of the C(=O)-O bond	4.2	3.3	-2.4
COC(=O)c1csc(Cl)n1 + C → COC=O + Cc1csc(Cl)n1	exchange of groups with methane	5.4	3.1	-2.3
COC(=O)c1csc(Cl)n1 + O[N+](=O)[O-] → COC(=O)c1nc(Cl)sc1[N+](=O)[O-] + O	nitration of the aromatic ring with nitric acid	-17.2	-15.9	11.6
COC(=O)c1csc(F)n1 + ClCl → COC(=O)c1nc(F)sc1Cl + Cl	chlorination of the aromatic ring	-21.7	-21.1	15.5
COC(=O)c1csc(F)n1 + O[N+](=O)[O-] → COC(=O)c1nc(F)sc1[N+](=O)[O-] + O	nitration of the aromatic ring with nitric acid	-17.3	-16.0	11.7
COC(=O)c1csc(F)n1 + ClCl → O=C(OCCl)c1csc(F)n1 + Cl	chlorination of a saturated carbon	-27.7	-26.8	19.7
COC(=O)c1csc(F)n1 + O → CO + O=C(O)c1csc(F)n1	hydrolysis of the C(=O)-O bond	4.5	3.5	-2.6
COC(=O)c1csc(F)n1 + C → COC=O + Cc1csc(F)n1	exchange of groups with methane	5.4	3.2	-2.3
COC(=O)c1csc(N)n1 + ClCl → COC(=O)c1nc(N)sc1Cl + Cl	chlorination of the aromatic ring	-22.0	-21.5	15.8
COC(=O)c1csc(N)n1 + ClCl → Nc1nc(C(=O)OCCl)cs1 + Cl	chlorination of a saturated carbon	-28.2	-27.4	20.1
COC(=O)c1csc(N)n1 + C → COC=O + Cc1csc(N)n1	exchange of groups with methane	6.2	4.0	-2.9
COC(=O)c1csc(N)n1 + O → CO + Nc1nc(C(=O)O)cs1	hydrolysis of the C(=O)-O bond	3.4	2.4	-1.8
COC(=O)c1csc(N)n1 + O[N+](=O)[O-] → COC(=O)c1nc(N)sc1[N+](=O)[O-] + O	nitration of the aromatic ring with nitric acid	-20.3	-19.0	13.9
COC(=O)c1csc(OC(C)=O)n1 + ClCl → COC(=O)c1csc(OC(=O)CCl)n1 + Cl	chlorination of a saturated carbon	-21.9	-21.0	15.4
COC(=O)c1csc(OC(C)=O)n1 + ClCl → COC(=O)c1nc(OC(C)=O)sc1Cl + Cl	chlorination of the aromatic ring	-21.9	-21.4	15.7
COC(=O)c1csc(OC(C)=O)n1 + O → CC(=O)Oc1nc(C(=O)O)cs1 + CO	hydrolysis of the C(=O)-O bond	4.0	3.0	-2.2
COC(=O)c1csc(OC(C)=O)n1 + ClCl → CC(=O)Oc1nc(C(=O)OCCl)cs1 + Cl	chlorination of a saturated carbon	-27.9	-27.0	19.8
COC(=O)c1csc(OC(C)=O)n1 + O[N+](=O)[O-] → COC(=O)c1nc(OC(C)=O)sc1[N+](=O)[O-] + O	nitration of the aromatic ring with nitric acid	-17.9	-16.6	12.1
COC(=O)c1csc(OC(C)=O)n1 + C → CC(=O)Oc1nc(C)cs1 + COC=O	exchange of groups with methane	5.8	3.4	-2.5
COC(=O)c1csc(OC(C)=O)n1 + O → CC(=O)O + COC(=O)c1csc(O)n1	hydrolysis of the C(=O)-O bond	-6.6	-7.8	5.7
COC(=O)c1csc(S(C)(=O)=O)n1 + ClCl → CS(=O)(=O)c1nc(C(=O)OCCl)cs1 + Cl	chlorination of a saturated carbon	-27.7	-26.7	19.6
COC(=O)c1csc(S(C)(=O)=O)n1 + O → CO + CS(=O)(=O)c1nc(C(=O)O)cs1	hydrolysis of the C(=O)-O bond	5.4	4.2	-3.1
COC(=O)c1csc(S(C)(=O)=O)n1 + ClCl → COC(=O)c1csc(S(=O)(=O)CCl)n1 + Cl	chlorination of a saturated carbon	-22.6	-21.8	16.0
COC(=O)c1csc(S(C)(=O)=O)n1 + ClCl → COC(=O)c1nc(S(C)(=O)=O)sc1Cl + Cl	chlorination of the aromatic ring	-20.9	-20.3	14.9
COC(=O)c1csc(S(C)(=O)=O)n1 + O[N+](=O)[O-] → COC(=O)c1nc(S(C)(=O)=O)sc1[N+](=O)[O-] + O	nitration of the aromatic ring with nitric acid	-16.2	-14.9	10.9
COC(=O)c1csc(S(C)(=O)=O)n1 + C → COC=O + Cc1csc(S(C)(=O)=O)n1	exchange of groups with methane	5.1	2.7	-2.0